# Reaction enthalpies from bond strengths (calculated, isolated molecules, 298.15 K, bond dissociation enthalpies in kJ/mol, ±2 kJ/mol)

O=C(Oc1cccc(Oc2cc(Cl)ccn2)c1)c1ccno1 + methane (C) -> CC(=O)c1ccno1 + Oc1cccc(Oc2cc(Cl)ccn2)c1; broken C-O in O=C(Oc1cccc(Oc2cc(Cl)ccn2)c1)c1ccno1 320.4, C-H in methane (C) 438.0; formed C-C in CC(=O)c1ccno1 371.7, O-H in Oc1cccc(Oc2cc(Cl)ccn2)c1 365.5; ΔH 758.4 - 737.2 = 21.2 kJ/mol

COC(=O)c1nc(CO)cs1 + chloromethane (CCl) -> Cc1nc(CO)cs1 + COC(=O)Cl; broken C-C in COC(=O)c1nc(CO)cs1 435.0, C-Cl in chloromethane (CCl) 349.7; formed C-C in Cc1nc(CO)cs1 438.8, C-Cl in COC(=O)Cl 359.7; ΔH 784.7 - 798.5 = -13.8 kJ/mol

COC(=O)c1cc(C)nc(N)c1 + hydrogen chloride (Cl) -> COC(=O)c1cc(C)nc(N)c1Cl + hydrogen ([H][H]); broken C-H in COC(=O)c1cc(C)nc(N)c1 479.0, Cl-H in hydrogen chloride (Cl) 431.1; formed C-Cl in COC(=O)c1cc(C)nc(N)c1Cl 394.6, H-H in hydrogen ([H][H]) 435.4; ΔH 910.1 - 830.0 = 80.1 kJ/mol